## Calculated conformers (isolated molecules, atoms numbered as in the SMILES, hydrogens last, ±0.1 kcal/mol)

### C=C[C@@](S)(C(=O)O)C(=O)Nc1c[nH]c(B(O)O)c1

conformer	shape	relative energy (kcal/mol)
1	C1-C2-C3-S4 -17°; C2-C3-S4-H22 126°; C2-C3-C5-O6 -111°; C3-C5-O7-H23 14°; C2-C3-C8-O9 -57°; hydrogen bond O7-H···O9 1.72 Å	0.00
2	C1-C2-C3-S4 -113°; C2-C3-S4-H22 -129°; C2-C3-C5-O6 55°; C3-C5-O7-H23 0°; C2-C3-C8-O9 117°; hydrogen bond N10-H···O6 2.10 Å	3.59
3	C1-C2-C3-S4 99°; C2-C3-S4-H22 56°; C2-C3-C5-O6 39°; C3-C5-O7-H23 5°; C2-C3-C8-O9 110°; hydrogen bond N10-H···O6 2.20 Å	5.09
4	C1-C2-C3-S4 -102°; C2-C3-S4-H22 54°; C2-C3-C5-O6 27°; C3-C5-O7-H23 -175°; C2-C3-C8-O9 -3°	6.14

### O=C(OCOCc1cnccn1)c1ccccc1

conformer	shape	relative energy (kcal/mol)
1	O1-C2-O3-C4 11°; C2-O3-C4-O5 78°; O3-C4-O5-C6 58°; C4-O5-C6-C7 -89°; O5-C6-C7-C8 -35°	0.00
2	O1-C2-O3-C4 -3°; C2-O3-C4-O5 -170°; O3-C4-O5-C6 77°; C4-O5-C6-C7 -76°; O5-C6-C7-C8 -56°	1.35
3	O1-C2-O3-C4 -4°; C2-O3-C4-O5 -84°; O3-C4-O5-C6 -67°; C4-O5-C6-C7 -173°; O5-C6-C7-C8 1°	1.60
4	O1-C2-O3-C4 -1°; C2-O3-C4-O5 -100°; O3-C4-O5-C6 76°; C4-O5-C6-C7 175°; O5-C6-C7-C8 2°	1.63
5	O1-C2-O3-C4 -10°; C2-O3-C4-O5 -78°; O3-C4-O5-C6 -67°; C4-O5-C6-C7 78°; O5-C6-C7-C8 -125°	1.85

### C#Cc1cccc(Cl)c1NC(C)=O

conformer	shape	relative energy (kcal/mol)
1	C7-C9-N10-C11 -66°; C9-N10-C11-C12 -171°	0.00
2	C7-C9-N10-C11 -72°; C9-N10-C11-C12 9°	0.92

### N#CCC(=O)SC[C@@H]1CO1

conformer	shape	relative energy (kcal/mol)
1	C2-C3-C4-O5 -33°; C3-C4-S6-C7 177°; C4-S6-C7-C8 87°; S6-C7-C8-C9 -100°	0.00
2	C2-C3-C4-O5 16°; C3-C4-S6-C7 -175°; C4-S6-C7-C8 85°; S6-C7-C8-C9 -101°	0.03
3	C2-C3-C4-O5 30°; C3-C4-S6-C7 -176°; C4-S6-C7-C8 81°; S6-C7-C8-C9 144°	0.08
4	C2-C3-C4-O5 83°; C3-C4-S6-C7 179°; C4-S6-C7-C8 86°; S6-C7-C8-C9 -101°	0.30
5	C2-C3-C4-O5 12°; C3-C4-S6-C7 -178°; C4-S6-C7-C8 -80°; S6-C7-C8-C9 -90°	0.41

### C#CC[C@@H]1C(=O)N[C@@H]1CO

conformer	shape	relative energy (kcal/mol)
1	C2-C3-C4-C5 173°; N7-C8-C9-O10 175°; C8-C9-O10-H19 70°	0.00
2	C2-C3-C4-C5 176°; N7-C8-C9-O10 -44°; C8-C9-O10-H19 48°	0.93
3	C2-C3-C4-C5 172°; N7-C8-C9-O10 67°; C8-C9-O10-H19 -178°	1.09
4	C2-C3-C4-C5 162°; N7-C8-C9-O10 -57°; C8-C9-O10-H19 -95°	2.38
5	C2-C3-C4-C5 38°; N7-C8-C9-O10 -175°; C8-C9-O10-H19 178°	2.94

### C#CC[C@@H]1C(=O)N[C@H]1CO

conformer	shape	relative energy (kcal/mol)
1	C2-C3-C4-C5 167°; N7-C8-C9-O10 53°; C8-C9-O10-H19 -53°	0.00
2	C2-C3-C4-C5 169°; N7-C8-C9-O10 -65°; C8-C9-O10-H19 -74°	0.70
3	C2-C3-C4-C5 169°; N7-C8-C9-O10 -66°; C8-C9-O10-H19 77°	0.80
4	C2-C3-C4-C5 55°; N7-C8-C9-O10 170°; C8-C9-O10-H19 71°	1.64
5	C2-C3-C4-C5 -78°; N7-C8-C9-O10 53°; C8-C9-O10-H19 -52°	2.24